**Proton affinities, calculated (isolated molecules, 298.15 K, ±0.02 eV)**

CCc1ccc(OC(C)=O)nc1

ion formed: atom; proton affinity (eV)
CCc1ccc(OC(C)=O)[nH+]c1: N; 9.901

CCc1ccc(OC)nc1

CCc1ccc(OC)[nH+]c1: N; 9.831
CCc1ccc([OH+]C)nc1: O; 8.210

CCc1ccc(S)nc1

CCc1ccc(S)[nH+]c1: N; 9.696
CCc1ccc([SH2+])nc1: S; 8.250

CCc1ccc(SC)cn1

CCc1ccc(SC)c[nH+]1: N; 9.940
CCc1ccc([SH+]C)cn1: S; 8.614

CCc1ccc(SC)nc1

CCc1ccc(SC)[nH+]c1: N; 9.856
CCc1ccc([SH+]C)nc1: S; 8.780

CCc1ccc([N+](=O)[O-])nc1

CCc1ccc([N+](=O)[O-])[nH+]c1: N; 9.232

CN(C)c1ccc(-c2ccccc2)nc1

CN(C)c1ccc(-c2ccccc2)[nH+]c1: N; 10.280
C[NH+](C)c1ccc(-c2ccccc2)nc1: N; 9.619

CN(C)c1ccc(Br)cn1

CN(C)c1ccc(Br)c[nH+]1: N; 9.874
C[NH+](C)c1ccc(Br)cn1: N; 9.522